**Calculated conformers (isolated molecules, atoms numbered as in the SMILES, hydrogens last, machine-learned potential, ±0.4 kJ/mol)**

**CS(=O)(=O)[C@@H]1C[C@@H](CO[C@@H]2CCS2)[C@H]2CCN[C@@H]2N1**

{"conformer": "1", "shape": "C1-S2-C5-C6 -174°; C6-C7-C8-O9 -60°; C7-C8-O9-C10 -179°; C8-O9-C10-C11 175°; S2 on C5 equatorial; C8 on C7 axial; C15 on C14 equatorial; N17 on C18 equatorial", "delta_e_kj_per_mol": 0.00}
{"conformer": "2", "shape": "C1-S2-C5-C6 62°; C6-C7-C8-O9 64°; C7-C8-O9-C10 -179°; C8-O9-C10-C11 174°; S2 on C5 equatorial; C8 on C7 axial; C15 on C14 equatorial; N17 on C18 equatorial", "delta_e_kj_per_mol": 0.84}
{"conformer": "3", "shape": "C1-S2-C5-C6 -72°; C6-C7-C8-O9 68°; C7-C8-O9-C10 -154°; C8-O9-C10-C11 177°; S2 on C5 equatorial; C8 on C7 axial; C15 on C14 equatorial; N17 on C18 equatorial", "delta_e_kj_per_mol": 7.32}
{"conformer": "4", "shape": "C1-S2-C5-C6 -174°; C6-C7-C8-O9 -166°; C7-C8-O9-C10 86°; C8-O9-C10-C11 -180°; S2 on C5 equatorial; C8 on C7 axial; C15 on C14 equatorial; N17 on C18 equatorial", "delta_e_kj_per_mol": 7.75}
{"conformer": "5", "shape": "C1-S2-C5-C6 -179°; C6-C7-C8-O9 66°; C7-C8-O9-C10 -174°; C8-O9-C10-C11 175°", "delta_e_kj_per_mol": 10.28}

**CS(=O)(=O)[C@@H]1C[C@@H](CO[C@H]2CCS2)[C@H]2CCN[C@@H]2N1**

{"conformer": "1", "shape": "C1-S2-C5-C6 -174°; C6-C7-C8-O9 61°; C7-C8-O9-C10 174°; C8-O9-C10-C11 -175°; S2 on C5 equatorial; C8 on C7 axial; C15 on C14 equatorial; N17 on C18 equatorial", "delta_e_kj_per_mol": 0.00}
{"conformer": "2", "shape": "C1-S2-C5-C6 -174°; C6-C7-C8-O9 63°; C7-C8-O9-C10 176°; C8-O9-C10-C11 -174°; S2 on C5 equatorial; C8 on C7 axial; C15 on C14 equatorial; N17 on C18 equatorial", "delta_e_kj_per_mol": 1.00}
{"conformer": "3", "shape": "C1-S2-C5-C6 -173°; C6-C7-C8-O9 -50°; C7-C8-O9-C10 -63°; C8-O9-C10-C11 -165°; S2 on C5 equatorial; C8 on C7 axial; C15 on C14 equatorial; N17 on C18 equatorial", "delta_e_kj_per_mol": 10.84}
{"conformer": "4", "shape": "C1-S2-C5-C6 60°; C6-C7-C8-O9 -62°; C7-C8-O9-C10 162°; C8-O9-C10-C11 -63°; S2 on C5 equatorial; C8 on C7 axial; C15 on C14 equatorial; N17 on C18 equatorial", "delta_e_kj_per_mol": 13.45}
{"conformer": "5", "shape": "C1-S2-C5-C6 60°; C6-C7-C8-O9 -62°; C7-C8-O9-C10 176°; C8-O9-C10-C11 78°; S2 on C5 equatorial; C8 on C7 axial; C15 on C14 equatorial; N17 on C18 equatorial", "delta_e_kj_per_mol": 21.30}

**CS(=O)(=O)[C@@H]1C[C@H](CO[C@@H]2CCS2)[C@@H]2CCN[C@H]2N1**

{"conformer": "1", "shape": "C1-S2-C5-C6 65°; C6-C7-C8-O9 -61°; C7-C8-O9-C10 -178°; C8-O9-C10-C11 174°", "delta_e_kj_per_mol": 0.00}
{"conformer": "2", "shape": "C1-S2-C5-C6 172°; C6-C7-C8-O9 -62°; C7-C8-O9-C10 -180°; C8-O9-C10-C11 175°", "delta_e_kj_per_mol": 4.33}
{"conformer": "3", "shape": "C1-S2-C5-C6 -170°; C6-C7-C8-O9 -65°; C7-C8-O9-C10 -180°; C8-O9-C10-C11 175°", "delta_e_kj_per_mol": 5.23}
{"conformer": "4", "shape": "C1-S2-C5-C6 66°; C6-C7-C8-O9 166°; C7-C8-O9-C10 178°; C8-O9-C10-C11 175°", "delta_e_kj_per_mol": 7.05}
{"conformer": "5", "shape": "C1-S2-C5-C6 -170°; C6-C7-C8-O9 54°; C7-C8-O9-C10 -171°; C8-O9-C10-C11 172°", "delta_e_kj_per_mol": 10.53}

**CS(=O)(=O)[C@@H]1C[C@H](F)Cc2nnsc21**

{"conformer": "1", "shape": "C1-S2-C5-C6 77°", "delta_e_kj_per_mol": 0.00}
{"conformer": "2", "shape": "C1-S2-C5-C6 66°", "delta_e_kj_per_mol": 2.42}
{"conformer": "3", "shape": "C1-S2-C5-C6 -63°", "delta_e_kj_per_mol": 6.39}
{"conformer": "4", "shape": "C1-S2-C5-C6 -168°", "delta_e_kj_per_mol": 13.39}
{"conformer": "5", "shape": "C1-S2-C5-C6 -151°", "delta_e_kj_per_mol": 20.38}